Conformers of NCc1cc(Cl)nc(C=O)n1, calculated (gas phase, atoms numbered as in the SMILES, hydrogens last, machine-learned potential, ±0.004 eV):

conformer: shape, energy above the lowest (eV)
1: H12-N1-C2-C3 -164°; N1-C2-C3-C4 15°; N7-C8-C9-O10 180°, 0.000
2: H12-N1-C2-C3 51°; N1-C2-C3-C4 141°; N7-C8-C9-O10 -179°, 0.016
3: H12-N1-C2-C3 -71°; N1-C2-C3-C4 70°; N7-C8-C9-O10 1°, 0.151